Computed reaction enthalpies from bond strengths (isolated molecules, 298.15 K, bond dissociation enthalpies in kJ/mol, from a machine-learned potential, ±3 kJ/mol):

NCC(N)C(=O)NCCc1ccccc1 + hydrogen, [H][H] → NCC(=O)NCCc1ccccc1 + methylamine, CN: ΔH -13.5 kJ/mol
  broken: C-C in NCC(N)C(=O)NCCc1ccccc1 286.5, H-H in hydrogen, [H][H] 435.4
  formed: C-H in NCC(=O)NCCc1ccccc1 347.6, C-H in methylamine, CN 387.8